Geometry (calculated, gas phase, Å, at the energy minimum)

COc1ccsc1CN, C6H9NOS

Rotational constants (GHz): 1.649, 1.408, 0.805

18
COc1ccsc1CN C6H9NOS
H 0.888 -1.387 2.607
H -1.944 0.437 -1.729
C 0.620 0.543 -2.391
C -0.189 -0.569 0.959
S -1.746 -0.780 1.645
H 1.606 0.667 -2.827
O 0.828 0.166 -1.042
H 1.758 -1.392 1.087
C 1.088 -0.800 1.711
H 0.075 -0.230 -2.934
H 0.074 1.486 -2.455
C -2.535 -0.255 0.227
H -3.610 -0.224 0.180
C -0.300 -0.098 -0.325
C -1.645 0.082 -0.756
H 1.205 0.993 2.671
H 2.018 0.949 1.271
N 1.809 0.412 2.103

N#C[C@@](N)(CC(=O)O)C(=O)O, C5H6N2O4

Rotational constants (GHz): 1.601, 0.885, 0.776

17
N#C[C@@](N)(CC(=O)O)C(=O)O C5H6N2O4
C -1.284 0.125 -1.226
C 0.646 -0.075 0.363
N 3.003 -1.211 0.600
O -1.782 0.989 -0.546
H -2.760 -0.001 -2.357
O -0.295 0.011 2.588
H 1.658 1.711 0.210
H 0.749 -0.072 -1.798
H 0.225 0.819 2.418
N 0.817 1.349 0.636
H 0.011 1.850 0.281
C -0.284 -0.680 1.458
O -1.893 -0.421 -2.282
O -0.898 -1.690 1.276
C 1.959 -0.722 0.514
H 0.037 -1.531 -1.116
C 0.090 -0.450 -1.016

O=C1N[C@@H](c2ccc(F)cc2)[C@@H]1c1ccco1, C13H10FNO2

Rotational constants (GHz): 0.915, 0.251, 0.214

27
O=C1N[C@@H](c2ccc(F)cc2)[C@@H]1c1ccco1 C13H10FNO2
C -0.817 -0.732 -2.249
C 2.610 2.447 -2.273
H 0.896 -1.031 -0.901
H -2.794 -0.594 -1.400
H -0.385 1.279 2.035
C 1.091 0.918 -1.688
C -1.023 -2.504 2.498
F -0.585 -2.251 4.790
C -0.942 0.062 -0.301
H -1.132 1.134 -0.228
H -1.394 -2.537 0.388
O 0.423 2.027 -2.118
C -0.895 -0.563 1.060
H -1.203 -3.557 2.656
C 1.366 2.943 -2.469
O -0.831 -1.094 -3.391
H 0.993 3.882 -2.833
C -0.684 -1.698 3.570
C -1.125 -1.926 1.239
C 0.264 -0.222 -1.262
H 3.192 0.412 -1.489
H -0.191 0.249 4.296
C -0.449 -0.343 3.430
N -1.792 -0.598 -1.295
H 3.536 2.956 -2.468
C -0.561 0.219 2.164
C 2.430 1.121 -1.761

CN1CCC[C@@]2(Br)[C@@H]1[C@@H]2/C(=C(/O)c1cnncn1)S(N)(=O)=O, C12H16BrN5O3S

Rotational constants (GHz): 0.278, 0.225, 0.160

38
CN1CCC[C@@]2(Br)[C@@H]1[C@@H]2/C(=C(/O)c1cnncn1)S(N)(=O)=O C12H16BrN5O3S
H 3.666 -1.669 -1.075
H 3.349 -0.133 -2.908
C -3.098 0.492 2.635
C 1.424 0.687 -0.342
O -3.373 1.745 0.229
C -2.049 -1.868 2.563
S -1.180 2.019 -1.913
C 2.722 -1.355 -0.631
C 2.419 0.191 -2.444
C -1.199 0.984 -0.491
O 0.021 2.781 -1.946
H 1.460 -1.119 2.563
H -3.553 1.469 2.686
C 1.400 -1.166 1.478
N -3.219 -0.278 3.704
Br 0.519 1.472 2.292
H 1.605 -0.418 -2.875
H 2.246 1.238 -2.690
H -0.221 0.570 -3.311
C -2.403 0.067 1.493
C 0.884 0.158 0.938
H 3.520 -0.815 1.272
H -1.909 0.418 -3.296
H 1.938 -2.016 -1.044
C 2.763 -1.495 0.878
N -1.113 1.033 -3.209
N 2.509 0.033 -1.008
H 0.683 -1.949 1.226
N -1.880 -1.147 1.447
H -1.637 -2.868 2.571
C -2.288 0.968 0.321
H -0.116 -0.895 -0.658
H 1.470 1.763 -0.424
O -2.457 2.676 -1.993
H 3.050 -2.511 1.148
H -3.277 2.313 -0.562
N -2.672 -1.497 3.673
C -0.004 0.123 -0.299

C[Si](C)(C)n1ccc(O)n1, C6H12N2OSi

Rotational constants (GHz): 2.113, 0.721, 0.647

22
C[Si](C)(C)n1ccc(O)n1 C6H12N2OSi
H -1.252 -2.863 -0.825
H -0.340 -1.876 -1.973
H 1.846 3.384 -1.008
H 2.357 0.836 -0.136
H -0.721 -0.398 2.639
C -1.219 -0.904 1.812
C -0.980 -1.841 -1.091
H -1.504 -1.904 2.144
H 2.167 -1.797 -0.179
C 1.419 1.321 -0.346
N -0.811 1.486 -0.512
H -2.128 -0.351 1.575
H 1.374 -2.794 1.035
H 2.045 -1.233 1.493
Si -0.125 -0.990 0.318
H -1.891 -1.304 -1.356
O -0.988 3.688 -1.251
N 0.241 0.664 -0.186
H -1.911 3.421 -1.206
C -0.253 2.626 -0.863
C 1.521 -1.766 0.699
C 1.153 2.595 -0.782

CN1C[C@@H](S(C)(=O)=O)C[C@H](O)[C@@H]1C(=O)O[C@]12COCN[C@H]1CCS2, C14H24N2O6S2

Rotational constants (GHz): 0.543, 0.093, 0.088

48
CN1C[C@@H](S(C)(=O)=O)C[C@H](O)[C@@H]1C(=O)O[C@]12COCN[C@H]1CCS2 C14H24N2O6S2
C 0.734 0.842 -1.452
H -4.838 2.758 2.998
H -4.390 1.814 1.550
O -0.708 0.025 1.698
S -0.647 1.354 3.949
H 3.030 -0.285 -1.442
N 1.152 -0.251 -0.579
C 1.858 -1.928 -2.276
O 2.758 -3.772 -3.895
C -2.877 0.190 2.821
C -4.052 2.177 2.526
C 4.266 -1.677 -3.689
N -2.891 3.000 2.325
C -0.030 2.936 3.278
O -3.817 1.072 3.388
H -0.448 3.750 3.868
H 3.705 -1.206 -4.491
C -0.483 2.991 1.818
H 4.625 -0.951 -2.966
H 0.446 -3.531 -2.624
H -2.680 -0.593 3.551
H 1.578 1.523 -1.558
H -2.600 3.363 3.226
C 2.273 -1.002 -1.124
C 0.105 -1.174 -0.145
H -1.750 -0.968 -1.908
H -3.280 -0.259 1.910
H 5.101 -2.243 -4.096
O 3.962 -3.388 -1.756
H -0.596 4.018 1.473
C -1.040 -0.393 0.476
H 1.483 -1.362 -3.130
O -2.098 -0.185 -0.078
H 0.543 -1.777 0.657
H 1.052 2.967 3.369
S 3.241 -2.873 -2.887
C -1.801 2.244 1.722
H -1.078 -2.860 -0.749
C 0.787 -2.908 -1.800
H 0.397 0.529 -2.443
H 2.706 -1.615 -0.331
C -0.394 -2.146 -1.223
H 1.210 -3.559 -1.031
H -0.079 1.397 -0.986
H -2.077 2.035 0.689
H 0.255 2.490 1.193
C -1.575 0.917 2.468
O -1.037 -1.488 -2.298